# Calculated conformers (isolated molecules, atoms numbered as in the SMILES, hydrogens last, ±0.1 kcal/mol)

## N[C@H]1C[C@H](/N=N/[C@H]2CCOC2)C[C@H]2COCN[C@@H]21

| conformer | shape | ΔE (kcal/mol) |
| --- | --- | --- |
| 1 | H19-N1-C2-C3 -44°; C3-C4-N5-N6 124°; N5-N6-C7-C8 131°; N1 on C2 equatorial; N5 on C4 axial; C14 on C13 equatorial; N17 on C18 equatorial; C12 on C13 equatorial; C2 on C18 equatorial | 0.00 |
| 2 | H19-N1-C2-C3 42°; C3-C4-N5-N6 123°; N5-N6-C7-C8 131°; N1 on C2 equatorial; N5 on C4 axial; C14 on C13 equatorial; N17 on C18 equatorial; C12 on C13 equatorial; C2 on C18 equatorial | 0.76 |
| 3 | H19-N1-C2-C3 -46°; C3-C4-N5-N6 108°; N5-N6-C7-C8 -14°; N1 on C2 equatorial; N5 on C4 axial; C14 on C13 equatorial; N17 on C18 equatorial; C12 on C13 equatorial; C2 on C18 equatorial | 1.35 |
| 4 | H19-N1-C2-C3 68°; C3-C4-N5-N6 131°; N5-N6-C7-C8 123° | 1.99 |
| 5 | H19-N1-C2-C3 158°; C3-C4-N5-N6 116°; N5-N6-C7-C8 -102°; N1 on C2 equatorial; N5 on C4 axial; C14 on C13 equatorial; N17 on C18 equatorial; C12 on C13 equatorial; C2 on C18 equatorial | 2.15 |

## N[C@H]1C[C@H](/N=N/[C@@H]2CCOC2)C[C@@H]2COCN[C@@H]21

| conformer | shape | ΔE (kcal/mol) |
| --- | --- | --- |
| 1 | H19-N1-C2-C3 -62°; C3-C4-N5-N6 128°; N5-N6-C7-C8 -120° | 0.00 |
| 2 | H19-N1-C2-C3 -176°; C3-C4-N5-N6 -94°; N5-N6-C7-C8 -115° | 0.76 |
| 3 | H19-N1-C2-C3 -62°; C3-C4-N5-N6 -15°; N5-N6-C7-C8 -124° | 1.64 |
| 4 | H19-N1-C2-C3 -63°; C3-C4-N5-N6 -26°; N5-N6-C7-C8 -129° | 1.66 |
| 5 | H19-N1-C2-C3 -53°; C3-C4-N5-N6 133°; N5-N6-C7-C8 -118° | 2.15 |